**Reaction enthalpies from bond strengths, computed (gas phase, 298.15 K, bond dissociation enthalpies in kJ/mol, from a machine-learned potential, ±2 kJ/mol)**

CC(C)c1cccc(C(=O)CC(N)=O)c1 + F (hydrogen fluoride) → CC(C)c1cccc(F)c1 + NC(=O)CC=O: ΔH 81.7 kJ/mol
  broken: C-C in CC(C)c1cccc(C(=O)CC(N)=O)c1 418.3, F-H in F (hydrogen fluoride) 570.3
  formed: C-F in CC(C)c1cccc(F)c1 529.7, C-H in NC(=O)CC=O 377.2

C=CC(C=O)C1CC1 + F (hydrogen fluoride) → C=CC(F)C=O + C1CC1 (cyclopropane): ΔH 59.4 kJ/mol
  broken: C-C in C=CC(C=O)C1CC1 324.7, F-H in F (hydrogen fluoride) 570.3
  formed: C-F in C=CC(F)C=O 380.9, C-H in C1CC1 (cyclopropane) 454.7

O=C(O)CNBr + [H][H] (hydrogen) → NCC(=O)O (glycine) + Br (hydrogen bromide): ΔH -145.9 kJ/mol
  broken: N-Br in O=C(O)CNBr 205.4, H-H in [H][H] (hydrogen) 435.4
  formed: N-H in NCC(=O)O (glycine) 422.0, Br-H in Br (hydrogen bromide) 364.7

CS(=O)(=O)c1cc(-c2cccs2)n[nH]1 + N (ammonia) → CS(=O)(=O)c1cc(N)n[nH]1 + c1ccsc1 (thiophene): ΔH 36.0 kJ/mol
  broken: C-C in CS(=O)(=O)c1cc(-c2cccs2)n[nH]1 542.4, N-H in N (ammonia) 448.6
  formed: C-N in CS(=O)(=O)c1cc(N)n[nH]1 461.8, C-H in c1ccsc1 (thiophene) 493.2

COc1ncnc(F)n1 + Cl (hydrogen chloride) → Fc1ncnc(Cl)n1 + CO (methanol): ΔH 67.4 kJ/mol
  broken: C-O in COc1ncnc(F)n1 464.6, Cl-H in Cl (hydrogen chloride) 431.1
  formed: C-Cl in Fc1ncnc(Cl)n1 390.2, O-H in CO (methanol) 438.1